## Bond dissociation enthalpy by substituent, calculated (gas phase, 298.15 K, ±0.5 kcal/mol)

| substituent | molecule | product | bond dissociation enthalpy (kcal/mol) |
| --- | --- | --- | --- |
| dihydroxyboryl | O=C(O)C(NF)B(O)O | O=C(O)C([N]F)B(O)O + [H] | 89.5 |
| phenyl | O=C(O)C(NF)c1ccccc1 | O=C(O)C([N]F)c1ccccc1 + [H] | 89.7 |
| H | O=C(O)CNF | O=C(O)C[N]F + [H] | 89.8 |
| difluoromethyl | O=C(O)C(NF)C(F)F | O=C(O)C([N]F)C(F)F + [H] | 90.0 |
| cyclobutyl | O=C(O)C(NF)C1CCC1 | O=C(O)C([N]F)C1CCC1 + [H] | 90.1 |
| methoxy | COC(NF)C(=O)O | COC([N]F)C(=O)O + [H] | 91.0 |